Computed conformers (gas phase, atoms numbered as in the SMILES, hydrogens last, from a machine-learned potential, ±0.1 kcal/mol):

c1n[nH]cc1C[C@@H]1CCN(CCC[C@H]2CC[C@@H]3NCC[C@@H]23)C1:

conformer	shape	energy above the lowest (kcal/mol)
1	C4-C5-C6-C7 -108°; C5-C6-C7-C8 180°; C9-N10-C11-C12 -80°; N10-C11-C12-C13 -71°; C11-C12-C13-C14 163°	0.00
2	C4-C5-C6-C7 63°; C5-C6-C7-C8 179°; C9-N10-C11-C12 -178°; N10-C11-C12-C13 49°; C11-C12-C13-C14 54°	0.38
3	C4-C5-C6-C7 114°; C5-C6-C7-C8 -64°; C9-N10-C11-C12 66°; N10-C11-C12-C13 51°; C11-C12-C13-C14 56°	1.61
4	C4-C5-C6-C7 116°; C5-C6-C7-C8 -63°; C9-N10-C11-C12 70°; N10-C11-C12-C13 174°; C11-C12-C13-C14 67°	2.12
5	C4-C5-C6-C7 98°; C5-C6-C7-C8 67°; C9-N10-C11-C12 -61°; N10-C11-C12-C13 -78°; C11-C12-C13-C14 171°	2.28

c1n[nH]cc1CCCc1c[nH]c(CS[C@@]23CCCCC[C@@H]2CC3)c1:

conformer	shape	energy above the lowest (kcal/mol)
1	C4-C5-C6-C7 84°; C5-C6-C7-C8 65°; C6-C7-C8-C9 -178°; C7-C8-C9-C10 -110°; N11-C12-C13-S14 57°	0.00
2	C4-C5-C6-C7 98°; C5-C6-C7-C8 66°; C6-C7-C8-C9 67°; C7-C8-C9-C10 102°; N11-C12-C13-S14 54°	0.36
3	C4-C5-C6-C7 104°; C5-C6-C7-C8 180°; C6-C7-C8-C9 179°; C7-C8-C9-C10 105°; N11-C12-C13-S14 51°	0.38
4	C4-C5-C6-C7 -13°; C5-C6-C7-C8 -179°; C6-C7-C8-C9 180°; C7-C8-C9-C10 -51°; N11-C12-C13-S14 46°	0.55
5	C4-C5-C6-C7 102°; C5-C6-C7-C8 -180°; C6-C7-C8-C9 63°; C7-C8-C9-C10 -114°; N11-C12-C13-S14 -33°	0.62

c1n[nH]cc1CCCc1c[nH]c(CS[C@@]23CCCCC[C@H]2CC3)c1:

conformer	shape	energy above the lowest (kcal/mol)
1	C4-C5-C6-C7 68°; C5-C6-C7-C8 58°; C6-C7-C8-C9 57°; C7-C8-C9-C10 -126°; N11-C12-C13-S14 57°	0.00
2	C4-C5-C6-C7 100°; C5-C6-C7-C8 -62°; C6-C7-C8-C9 -61°; C7-C8-C9-C10 -56°; N11-C12-C13-S14 99°	1.50
3	C4-C5-C6-C7 18°; C5-C6-C7-C8 179°; C6-C7-C8-C9 -180°; C7-C8-C9-C10 62°; N11-C12-C13-S14 -56°	2.44
4	C4-C5-C6-C7 113°; C5-C6-C7-C8 -61°; C6-C7-C8-C9 -60°; C7-C8-C9-C10 123°; N11-C12-C13-S14 102°	2.48
5	C4-C5-C6-C7 108°; C5-C6-C7-C8 -64°; C6-C7-C8-C9 178°; C7-C8-C9-C10 114°; N11-C12-C13-S14 60°	3.61

c1n[nH]cc1CS[C@@H]1CCC[C@H]2CCCN[C@@H]2C1:

conformer	shape	energy above the lowest (kcal/mol)
1	C4-C5-C6-S7 61°; C5-C6-S7-C8 54°; C6-S7-C8-C9 54°; C11 on C12 equatorial; C18 on C17 equatorial	0.00
2	C4-C5-C6-S7 84°; C5-C6-S7-C8 -178°; C6-S7-C8-C9 -161°; C11 on C12 equatorial; C18 on C17 equatorial	0.06
3	C4-C5-C6-S7 114°; C5-C6-S7-C8 -64°; C6-S7-C8-C9 84°; C11 on C12 equatorial; C18 on C17 equatorial	0.15
4	C4-C5-C6-S7 42°; C5-C6-S7-C8 79°; C6-S7-C8-C9 -67°; C11 on C12 equatorial; C18 on C17 equatorial	0.52
5	C4-C5-C6-S7 -89°; C5-C6-S7-C8 -177°; C6-S7-C8-C9 75°; C11 on C12 equatorial; C18 on C17 equatorial	0.57